# Bonds broken and formed, calculated (gas phase, 298.15 K, bond dissociation enthalpies in kcal/mol, ±0.6 kcal/mol)

CCCNC(=O)OCC(C)C + O (water) → CC(C)COO + CCCNC=O; broken O-C in CCCNC(=O)OCC(C)C 99.2, O-H in O (water) 118.6; formed O-O in CC(C)COO 43.8, C-H in CCCNC=O 94.1; ΔH 217.8 - 137.9 = 79.9 kcal/mol

CC(=O)Oc1ccc(N(C)C)cn1 + S (hydrogen sulfide) → CC(=O)S + CN(C)c1ccc(O)nc1; broken C-O in CC(=O)Oc1ccc(N(C)C)cn1 71.8, S-H in S (hydrogen sulfide) 90.9; formed C-S in CC(=O)S 74.1, O-H in CN(C)c1ccc(O)nc1 86.9; ΔH 162.7 - 161.0 = 1.7 kcal/mol

O=C(CCCl)N=Cc1ccc(Cl)cc1 + N (ammonia) → Nc1ccc(Cl)cc1 + C=NC(=O)CCCl; broken C-C in O=C(CCCl)N=Cc1ccc(Cl)cc1 109.2, N-H in N (ammonia) 107.2; formed C-N in Nc1ccc(Cl)cc1 104.5, C-H in C=NC(=O)CCCl 98.4; ΔH 216.4 - 202.9 = 13.5 kcal/mol